Bonds broken and formed, calculated (isolated molecules, 298.15 K, bond dissociation enthalpies in kcal/mol, machine-learned potential, ±0.5 kcal/mol)

O=CC(O)C(O)C1CO1 + C -> CC1CO1 + O=CC(O)CO
Broken: C-C in O=CC(O)C(O)C1CO1 92.9, C-H in C 104.7
Formed: C-C in CC1CO1 96.7, C-H in O=CC(O)CO 94.9
ΔH = 197.6 - 191.6 = 6.0 kcal/mol